Calculated enthalpies of homolysis (gas phase, 298.15 K, machine-learned potential, ±0.02 eV)

COc1csc(C#N)n1

| bond | radicals formed | enthalpy of homolysis (eV) |
| --- | --- | --- |
| C-O | [CH3] + N#Cc1nc([O])cs1 | 2.848 |
| C-H | [CH2]Oc1csc(C#N)n1 + [H] | 4.294 |
| C-O | C[O] + N#Cc1n[c]cs1 | 4.606 |
| C-H | COc1[c]sc(C#N)n1 + [H] | 5.226 |
| C-C | COc1cs[c]n1 + [C]#N | 5.596 |

CCS(=O)(=O)O

| bond | radicals formed | enthalpy of homolysis (eV) |
| --- | --- | --- |
| C-S | [CH2]C + O=[S](=O)O | 3.428 |
| O-S | CC[S](=O)=O + [OH] | 3.907 |
| C-C | [CH3] + [CH2]S(=O)(=O)O | 4.065 |
| C-H | C[CH]S(=O)(=O)O + [H] | 4.364 |
| C-H | [CH2]CS(=O)(=O)O + [H] | 4.431 |
| O-H | CCS([O])(=O)=O + [H] | 4.687 |

CC(=O)NN1CCN(C=O)CC1

| bond | radicals formed | enthalpy of homolysis (eV) |
| --- | --- | --- |
| N-N | CC([NH])=O + O=CN1CC[N]CC1 | 3.108 |
| C-N | C[C]=O + [NH]N1CCN(C=O)CC1 | 3.291 |
| N-H | CC(=O)[N]N1CCN(C=O)CC1 + [H] | 3.665 |
| C-C | [CH3] + O=[C]NN1CCN(C=O)CC1 | 3.787 |
| C-N | CC(=O)NN1CC[N]CC1 + [CH]=O | 4.092 |
| C-H | CC(=O)NN1CCN([C]=O)CC1 + [H] | 4.093 |
| C-H | CC(=O)NN1C[CH]N(C=O)CC1 + [H] | 4.132 |
| C-H | CC(=O)NN1[CH]CN(C=O)CC1 + [H] | 4.141 |
| C-H | [CH2]C(=O)NN1CCN(C=O)CC1 + [H] | 4.252 |

CC(C)C1C(=O)NC1Oc1ccccc1

| bond | radicals formed | enthalpy of homolysis (eV) |
| --- | --- | --- |
| C-O | CC(C)C1[CH]NC1=O + [O]c1ccccc1 | 3.052 |
| C-C | [CH3] + C[CH]C1C(=O)NC1Oc1ccccc1 | 3.835 |
| C-C | C[CH]C + O=C1[CH]C(Oc2ccccc2)N1 | 3.970 |
| C-H | C[C](C)C1C(=O)NC1Oc1ccccc1 + [H] | 4.198 |
| C-H | CC(C)C1[C](Oc2ccccc2)NC1=O + [H] | 4.251 |
| C-H | CC(C)[C]1C(=O)NC1Oc1ccccc1 + [H] | 4.280 |
| C-O | CC(C)C1C(=O)NC1[O] + [c]1ccccc1 | 4.318 |
| C-H | [CH2]C(C)C1C(=O)NC1Oc1ccccc1 + [H] | 4.448 |
| N-H | CC(C)C1C(=O)[N]C1Oc1ccccc1 + [H] | 4.740 |
| C-H | CC(C)C1C(=O)NC1Oc1[c]cccc1 + [H] | 4.882 |
| C-H | CC(C)C1C(=O)NC1Oc1c[c]ccc1 + [H] | 4.891 |
| C-H | CC(C)C1C(=O)NC1Oc1cc[c]cc1 + [H] | 4.937 |

CC(=O)C(O)C(F)(F)F

| bond | radicals formed | enthalpy of homolysis (eV) |
| --- | --- | --- |
| C-C | CC(=O)[CH]O + F[C](F)F | 3.371 |
| C-C | C[C]=O + O[CH]C(F)(F)F | 3.462 |
| C-H | CC(=O)[C](O)C(F)(F)F + [H] | 3.678 |
| C-C | [CH3] + O=[C]C(O)C(F)(F)F | 3.877 |
| C-O | CC(=O)[CH]C(F)(F)F + [OH] | 4.023 |
| C-H | [CH2]C(=O)C(O)C(F)(F)F + [H] | 4.166 |
| O-H | CC(=O)C([O])C(F)(F)F + [H] | 4.762 |
| C-F | CC(=O)C(O)[C](F)F + [F] | 5.476 |

CCc1coc(Cl)n1

| bond | radicals formed | enthalpy of homolysis (eV) |
| --- | --- | --- |
| C-C | [CH3] + [CH2]c1coc(Cl)n1 | 3.432 |
| C-H | C[CH]c1coc(Cl)n1 + [H] | 3.832 |
| C-Cl | CCc1co[c]n1 + [Cl] | 4.308 |
| C-H | [CH2]Cc1coc(Cl)n1 + [H] | 4.445 |
| C-C | [CH2]C + Clc1n[c]co1 | 4.830 |
| C-H | CCc1[c]oc(Cl)n1 + [H] | 5.280 |

O=C(CCCl)CB(O)O

| bond | radicals formed | enthalpy of homolysis (eV) |
| --- | --- | --- |
| C-C | [CH2]C(=O)CB(O)O + [CH2]Cl | 3.559 |
| C-Cl | [CH2]CC(=O)CB(O)O + [Cl] | 3.624 |
| C-C | O=[C]CB(O)O + [CH2]CCl | 3.651 |
| C-C | O=[C]CCCl + [CH2]B(O)O | 3.671 |
| C-H | O=C([CH]B(O)O)CCCl + [H] | 3.988 |
| C-H | O=C([CH]CCl)CB(O)O + [H] | 4.015 |
| C-H | O=C(C[CH]Cl)CB(O)O + [H] | 4.221 |
| C-B | [CH2]C(=O)CCCl + O[B]O | 4.437 |
| O-H | [O]B(O)CC(=O)CCCl + [H] | 5.028 |
| B-O | O=C(C[B]O)CCCl + [OH] | 6.520 |

CC#CC(C)=CCC(=O)O

| bond | radicals formed | enthalpy of homolysis (eV) |
| --- | --- | --- |
| C-C | [CH2]C=C(C)C#CC + O=[C]O | 3.230 |
| C-H | CC#CC(C)=C[CH]C(=O)O + [H] | 3.400 |
| C-H | [CH2]C#CC(C)=CCC(=O)O + [H] | 3.814 |
| C-H | [CH2]C(C#CC)=CCC(=O)O + [H] | 3.867 |
| C-C | CC#C[C]=CCC(=O)O + [CH3] | 4.043 |
| C-C | [CH]=C(C)C#CC + [CH2]C(=O)O | 4.321 |
| C-O | CC#CC(C)=CC[C]=O + [OH] | 4.731 |
| O-H | CC#CC(C)=CCC([O])=O + [H] | 4.739 |
| C-H | CC#CC(C)=[C]CC(=O)O + [H] | 4.855 |
| C-C | [CH3] + [C]#CC(C)=CCC(=O)O | 5.320 |
| C-C | [C]#CC + C[C]=CCC(=O)O | 5.917 |